Deprotonation enthalpies (calculated, gas phase, 298.15 K, from a machine-learned potential, ±2 kJ/mol):

O=[N+]([O-])c1ccc(Cc2ccccc2)[nH]1:

| ion formed | atom | deprotonation enthalpy (kJ/mol) |
| --- | --- | --- |
| O=[N+]([O-])c1ccc(Cc2ccccc2)[n-]1 | N | 1398 |

CC(=O)OCC(O)Cc1ccccc1:

| ion formed | atom | deprotonation enthalpy (kJ/mol) |
| --- | --- | --- |
| [CH2-]C(=O)OCC(O)Cc1ccccc1 | C | 1497 |
| CC(=O)OCC([O-])Cc1ccccc1 | O | 1520 |